# Electron affinities of radicals (computed, gas phase, 298.15 K, from a machine-learned potential, ±0.5 kcal/mol)

| radical | anion | electron affinity (kcal/mol) |
| --- | --- | --- |
| [CH2]C(=O)COCC#N | [CH2-]C(=O)COCC#N | 56.2 |
| CC(=O)[CH]OCC#N | CC(=O)[CH-]OCC#N | 48.0 |
| CC(=O)CO[CH]C#N | CC(=O)CO[CH-]C#N | 36.2 |
| [CH2]C(=O)COCC(C)=O | [CH2-]C(=O)COCC(C)=O | 54.6 |
| CC(=O)[CH]OCC(C)=O | CC(=O)[CH-]OCC(C)=O | 42.2 |
| [CH2]C(=O)COCC(C)C | [CH2-]C(=O)COCC(C)C | 45.3 |
| CC(=O)[CH]OCC(C)C | CC(=O)[CH-]OCC(C)C | 33.2 |
| [CH2]C(=O)COCC(N)=O | [CH2-]C(=O)COCC(N)=O | 62.7 |
| CC(=O)[CH]OCC(N)=O | CC(=O)[CH-]OCC(N)=O | 53.0 |
| CC(=O)CO[CH]C(N)=O | CC(=O)CO[CH-]C(N)=O | 36.8 |
| CC(=O)COCC([NH])=O | CC(=O)COCC([NH-])=O | 78.9 |
| [CH2]C(=O)COCCO | [CH2-]C(=O)COCCO | 52.5 |
| CC(=O)[CH]OCCO | CC(=O)[CH-]OCCO | 46.7 |
| CC(=O)COCC[O] | CC(=O)COCC[O-] | 55.0 |